**Bond dissociation enthalpy by substituent (computed, isolated molecules, 298.15 K, machine-learned potential, ±0.02 eV)**

substituent: molecule | product | bond dissociation enthalpy (eV)
tert-butyl: CC(C)(C)CC(C(=O)O)C(=O)O | CC(C)(C)CC(C([O])=O)C(=O)O + [H] | 4.763
vinyl: C=CCC(C(=O)O)C(=O)O | C=CCC(C([O])=O)C(=O)O + [H] | 4.811
hydroxy: O=C(O)C(CO)C(=O)O | [O]C(=O)C(CO)C(=O)O + [H] | 4.823
cyanomethyl: N#CCCC(C(=O)O)C(=O)O | N#CCCC(C([O])=O)C(=O)O + [H] | 4.811
phenyl: O=C(O)C(Cc1ccccc1)C(=O)O | [O]C(=O)C(Cc1ccccc1)C(=O)O + [H] | 4.814
cyano: N#CCC(C(=O)O)C(=O)O | N#CCC(C([O])=O)C(=O)O + [H] | 4.851
trimethylsilyl: C[Si](C)(C)CC(C(=O)O)C(=O)O | C[Si](C)(C)CC(C([O])=O)C(=O)O + [H] | 4.771
fluoro: O=C(O)C(CF)C(=O)O | [O]C(=O)C(CF)C(=O)O + [H] | 4.844
H: CC(C(=O)O)C(=O)O | CC(C([O])=O)C(=O)O + [H] | 4.773

mercapto: SC1CCCC1 (mercaptocyclopentane) | SC1[CH]CCC1 + [H] | 4.163
methylsulfonyl: CS(=O)(=O)C1CCCC1 (methylsulfonylcyclopentane) | CS(=O)(=O)C1[CH]CCC1 + [H] | 4.215
formyl: O=CC1CCCC1 (formylcyclopentane) | O=CC1[CH]CCC1 + [H] | 4.197
amino: NC1CCCC1 (aminocyclopentane) | NC1[CH]CCC1 + [H] | 4.218
benzyl: c1ccc(CC2CCCC2)cc1 (benzylcyclopentane) | [CH]1CCCC1Cc1ccccc1 + [H] | 4.207
phenoxy: c1ccc(OC2CCCC2)cc1 (phenoxycyclopentane) | [CH]1CCCC1Oc1ccccc1 + [H] | 4.233
4-nitrophenyl: O=[N+]([O-])c1ccc(C2CCCC2)cc1 ((4-nitrophenyl)cyclopentane) | O=[N+]([O-])c1ccc(C2[CH]CCC2)cc1 + [H] | 4.168
4-chlorophenyl: Clc1ccc(C2CCCC2)cc1 ((4-chlorophenyl)cyclopentane) | Clc1ccc(C2[CH]CCC2)cc1 + [H] | 4.163
4-methylphenyl: Cc1ccc(C2CCCC2)cc1 ((4-methylphenyl)cyclopentane) | Cc1ccc(C2[CH]CCC2)cc1 + [H] | 4.167
4-cyanophenyl: N#Cc1ccc(C2CCCC2)cc1 ((4-cyanophenyl)cyclopentane) | N#Cc1ccc(C2[CH]CCC2)cc1 + [H] | 4.199
carbamoyl: NC(=O)C1CCCC1 (carbamoylcyclopentane) | NC(=O)C1[CH]CCC1 + [H] | 4.190
acetoxy: CC(=O)OC1CCCC1 (acetoxycyclopentane) | CC(=O)OC1[CH]CCC1 + [H] | 4.239
4-fluorophenyl: Fc1ccc(C2CCCC2)cc1 ((4-fluorophenyl)cyclopentane) | Fc1ccc(C2[CH]CCC2)cc1 + [H] | 4.193
trifluoromethyl: FC(F)(F)C1CCCC1 (trifluoromethylcyclopentane) | FC(F)(F)C1[CH]CCC1 + [H] | 4.195
hydroxymethyl: OCC1CCCC1 (hydroxymethylcyclopentane) | OCC1[CH]CCC1 + [H] | 4.177
hydroxy: OC1CCCC1 (hydroxycyclopentane) | OC1[CH]CCC1 + [H] | 4.208
chloro: ClC1CCCC1 (chlorocyclopentane) | ClC1[CH]CCC1 + [H] | 4.148
acetamido: CC(=O)NC1CCCC1 (acetamidocyclopentane) | CC(=O)NC1[CH]CCC1 + [H] | 4.187
acetyl: CC(=O)C1CCCC1 (acetylcyclopentane) | CC(=O)C1[CH]CCC1 + [H] | 4.204
tert-butyl: CC(C)(C)C1CCCC1 (tert-butylcyclopentane) | CC(C)(C)C1[CH]CCC1 + [H] | 4.151